## Reaction thermochemistry, calculated (isolated molecules, 298.15 K, ±3 kJ/mol)

reaction: type; reaction enthalpy (kJ/mol); ΔG (kJ/mol)
NC(=O)CC(O)CC(F)(F)F + methane (C) ⇌ CCC(O)CC(F)(F)F + formamide (NC=O): exchange of groups with methane; 45; 34
NC(=O)CC(O)CC(F)(F)F + water (O) ⇌ ammonia (N) + O=C(O)CC(O)CC(F)(F)F: hydrolysis of the C(=O)-N bond; 8; 9
NC(=O)CC(O)CC(F)(F)F + chlorine (ClCl) ⇌ NC(=O)C(Cl)C(O)CC(F)(F)F + hydrogen chloride (Cl): chlorination of a saturated carbon; -106; -100
NC(=O)CC(O)CC(F)(F)F ⇌ NC(=O)C=CCC(F)(F)F + water (O): loss of water; 54; 3
NC(=O)CC(O)CC(F)(F)F + methane (C) ⇌ acetamide (CC(N)=O) + CC(O)CC(F)(F)F: exchange of groups with methane; 20; 5
NC(=O)CC(O)CC(F)(F)F ⇌ NC(=O)CC=CC(F)(F)F + water (O): loss of water; 68; 17
NC(=O)CC(O)CC(F)(F)F + chlorine (ClCl) ⇌ NC(=O)CC(O)C(Cl)C(F)(F)F + hydrogen chloride (Cl): chlorination of a saturated carbon; -101; -98
NC(=O)CC(O)CC(F)(F)F ⇌ NC(=O)CC(=O)CC(F)(F)F + hydrogen ([H][H]): loss of hydrogen from the alcohol; 85; 47
NC(=O)CC(O)CC1CC1 + chlorine (ClCl) ⇌ NC(=O)CC(O)CC1(Cl)CC1 + hydrogen chloride (Cl): chlorination of a saturated carbon; -128; -121
NC(=O)CC(O)CC1CC1 + hydrogen ([H][H]) ⇌ CC(C)CC(O)CC(N)=O: opening of the three-membered ring with hydrogen; -154; -120
NC(=O)CC(O)CC1CC1 ⇌ NC(=O)CC(=O)CC1CC1 + hydrogen ([H][H]): loss of hydrogen from the alcohol; 68; 31
NC(=O)CC(O)CC1CC1 ⇌ NC(=O)C=CCC1CC1 + water (O): loss of water; 50; 1
NC(=O)CC(O)CC1CC1 + hydrogen ([H][H]) ⇌ CCCCC(O)CC(N)=O: opening of the three-membered ring with hydrogen; -152; -121
NC(=O)CC(O)CC1CC1 + water (O) ⇌ ammonia (N) + O=C(O)CC(O)CC1CC1: hydrolysis of the C(=O)-N bond; 6; 7
NC(=O)CC(O)CC1CC1 + chlorine (ClCl) ⇌ NC(=O)C(Cl)C(O)CC1CC1 + hydrogen chloride (Cl): chlorination of a saturated carbon; -115; -109
NC(=O)CC(O)CC1CC1 + methane (C) ⇌ CCC(N)=O + (2-hydroxyethyl)cyclopropane (OCCC1CC1): exchange of groups with methane; 39; 25